Molecules relaxed and distorted: calculated positions (Å); atoms in the order of the SMILES, hydrogens last

# CCCC(=O)C(=O)CS

Relaxed:
19
positions
C 2.014 2.191 -1.216
C 1.618 0.811 -0.714
C 0.128 0.723 -0.439
C -0.307 -0.622 0.058
O 0.431 -1.574 0.196
C -1.803 -0.791 0.376
O -2.585 0.083 0.083
C -2.198 -2.074 1.054
S -1.636 -2.037 2.783
H 1.492 2.435 -2.142
H 1.766 2.961 -0.485
H 3.083 2.247 -1.412
H 1.894 0.051 -1.444
H 2.166 0.569 0.196
H -0.463 0.952 -1.330
H -0.191 1.464 0.300
H -3.282 -2.139 1.074
H -1.773 -2.938 0.554
H -0.356 -2.311 2.510

320 meV higher:
19
positions
C 2.023 2.227 -1.213
C 1.613 0.798 -0.719
C 0.117 0.762 -0.431
C -0.315 -0.609 0.022
O 0.415 -1.560 0.182
C -1.777 -0.812 0.375
O -2.603 0.050 0.077
C -2.203 -2.076 1.021
S -1.681 -2.006 2.735
H 1.508 2.446 -2.181
H 1.758 2.940 -0.468
H 3.073 2.228 -1.399
H 1.873 0.079 -1.451
H 2.144 0.570 0.185
H -0.465 0.958 -1.372
H -0.188 1.443 0.314
H -3.319 -2.128 1.054
H -1.756 -2.907 0.573
H -0.354 -2.357 2.492

# Cc1ccc(C(=O)CC(=O)C(F)(F)F)cc1

Relaxed:
25
positions
C 0.014 3.463 -2.819
C 0.105 2.244 -1.948
C 1.312 1.548 -1.820
C 1.399 0.410 -1.039
C 0.273 -0.064 -0.358
C 0.415 -1.284 0.473
O 1.466 -1.884 0.565
C -0.815 -1.794 1.218
C -0.440 -2.996 2.043
O -0.591 -4.133 1.697
C 0.117 -2.699 3.451
F -0.923 -2.486 4.273
F 0.864 -1.595 3.463
F 0.827 -3.701 3.927
C -0.933 0.625 -0.477
C -1.012 1.767 -1.265
H -0.176 3.178 -3.854
H 0.944 4.029 -2.797
H -0.795 4.115 -2.500
H 2.189 1.910 -2.339
H 2.330 -0.129 -0.936
H -1.223 -1.001 1.846
H -1.576 -2.097 0.499
H -1.817 0.280 0.040
H -1.953 2.296 -1.348

9229 meV higher:
25
positions
C 0.124 3.338 -2.953
C 0.175 2.347 -2.003
C 1.247 1.391 -2.036
C 1.455 0.484 -0.937
C 0.241 -0.090 -0.330
C 0.417 -1.131 0.472
O 1.206 -1.911 0.349
C -0.864 -1.758 1.058
C -0.567 -3.116 1.960
O -0.388 -4.099 1.634
C 0.171 -2.751 3.383
F -0.919 -2.634 4.259
F 0.876 -1.508 3.439
F 1.088 -3.623 3.899
C -0.836 0.639 -0.507
C -0.993 1.785 -1.195
H -0.335 3.250 -3.771
H 1.047 4.099 -2.724
H -0.778 4.068 -2.564
H 2.082 1.817 -2.286
H 2.296 -0.224 -0.851
H -1.201 -0.906 1.899
H -1.735 -2.113 0.502
H -2.064 0.314 0.039
H -1.999 2.270 -1.280

# O=C(C[SiH3])C(=O)CCCO

2554 meV higher:
22
positions
O 0.034 -2.101 0.259
C -0.505 -1.278 -0.505
C -1.970 -1.150 -0.797
Si -2.794 0.285 0.215
C 0.452 -0.197 -1.196
O -0.086 0.429 -2.126
C 1.933 -0.369 -0.886
C 2.147 0.174 0.575
C 1.409 1.273 0.957
O 0.071 0.986 1.165
H -2.132 -1.135 -1.799
H -2.470 -2.130 -0.573
H -2.486 1.596 -0.354
H -4.288 -0.006 -0.060
H -2.471 0.054 1.534
H 2.301 0.439 -1.546
H 2.364 -1.177 -1.170
H 3.325 0.320 0.627
H 1.996 -0.709 1.165
H 1.602 2.159 0.226
H 1.826 1.687 2.093
H -0.058 0.444 1.969

Relaxed:
22
positions
O 0.020 -2.041 0.281
C -0.491 -1.247 -0.482
C -1.952 -1.165 -0.751
Si -2.833 0.241 0.156
C 0.399 -0.247 -1.237
O -0.094 0.444 -2.101
C 1.870 -0.221 -0.907
C 2.211 0.123 0.545
C 1.446 1.325 1.061
O 0.053 1.046 1.188
H -2.123 -0.987 -1.813
H -2.412 -2.103 -0.445
H -2.417 1.557 -0.345
H -4.276 0.051 -0.089
H -2.588 0.129 1.606
H 2.315 0.505 -1.587
H 2.275 -1.207 -1.143
H 3.281 0.327 0.609
H 2.005 -0.734 1.188
H 1.513 2.159 0.363
H 1.852 1.655 2.019
H -0.053 0.390 1.882